Bonds broken and formed (calculated, isolated molecules, 298.15 K, bond dissociation enthalpies in kcal/mol, from a machine-learned potential, ±0.5 kcal/mol)

NC(=O)C1CC(N)C1 + hydrogen, [H][H] → carbamoylcyclobutane, NC(=O)C1CCC1 + ammonia, N; broken C-N in NC(=O)C1CC(N)C1 89.5, H-H in hydrogen, [H][H] 104.1; formed C-H in carbamoylcyclobutane, NC(=O)C1CCC1 100.5, N-H in ammonia, N 107.2; ΔH 193.6 - 207.7 = -14.1 kcal/mol